Bond strengths (computed, isolated molecules, 298.15 K, ±2 kJ/mol)

**CS(=O)(=O)c1c[nH]c2cc(Br)ccc12**

{"bond": "C-H", "radicals_formed": "CS(=O)(=O)c1[c][nH]c2cc(Br)ccc12 + hydrogen atom ([H])", "bond_dissociation_enthalpy_kj_per_mol": 509}
{"bond": "C-H", "radicals_formed": "CS(=O)(=O)c1c[nH]c2[c]c(Br)ccc12 + hydrogen atom ([H])", "bond_dissociation_enthalpy_kj_per_mol": 481}
{"bond": "C-H", "radicals_formed": "CS(=O)(=O)c1c[nH]c2cc(Br)c[c]c12 + hydrogen atom ([H])", "bond_dissociation_enthalpy_kj_per_mol": 480}
{"bond": "C-H", "radicals_formed": "CS(=O)(=O)c1c[nH]c2cc(Br)[c]cc12 + hydrogen atom ([H])", "bond_dissociation_enthalpy_kj_per_mol": 479}
{"bond": "C-H", "radicals_formed": "[CH2]S(=O)(=O)c1c[nH]c2cc(Br)ccc12 + hydrogen atom ([H])", "bond_dissociation_enthalpy_kj_per_mol": 435}
{"bond": "N-H", "radicals_formed": "CS(=O)(=O)C1=C[N]c2cc(Br)ccc21 + hydrogen atom ([H])", "bond_dissociation_enthalpy_kj_per_mol": 402}
{"bond": "C-S", "radicals_formed": "C[S](=O)=O + Brc1ccc2[c]c[nH]c2c1", "bond_dissociation_enthalpy_kj_per_mol": 384}
{"bond": "C-Br", "radicals_formed": "CS(=O)(=O)c1c[nH]c2c[c]ccc12 + bromine atom ([Br])", "bond_dissociation_enthalpy_kj_per_mol": 344}
{"bond": "C-S", "radicals_formed": "methyl radical ([CH3]) + O=[S](=O)c1c[nH]c2cc(Br)ccc12", "bond_dissociation_enthalpy_kj_per_mol": 303}

**OCc1cc(O)cc2c1CCC2**

{"bond": "C-H", "radicals_formed": "OCc1[c]c(O)cc2c1CCC2 + hydrogen atom ([H])", "bond_dissociation_enthalpy_kj_per_mol": 474}
{"bond": "C-H", "radicals_formed": "OCc1cc(O)[c]c2c1CCC2 + hydrogen atom ([H])", "bond_dissociation_enthalpy_kj_per_mol": 473}
{"bond": "C-O", "radicals_formed": "OCc1c[c]cc2c1CCC2 + hydroxyl radical ([OH])", "bond_dissociation_enthalpy_kj_per_mol": 464}
{"bond": "O-H", "radicals_formed": "[O]Cc1cc(O)cc2c1CCC2 + hydrogen atom ([H])", "bond_dissociation_enthalpy_kj_per_mol": 438}
{"bond": "C-C", "radicals_formed": "[CH2]O + Oc1c[c]c2c(c1)CCC2", "bond_dissociation_enthalpy_kj_per_mol": 416}
{"bond": "C-H", "radicals_formed": "OCc1cc(O)cc2c1C[CH]C2 + hydrogen atom ([H])", "bond_dissociation_enthalpy_kj_per_mol": 406}
{"bond": "C-H", "radicals_formed": "OCc1cc(O)cc2c1CC[CH]2 + hydrogen atom ([H])", "bond_dissociation_enthalpy_kj_per_mol": 364}
{"bond": "C-H", "radicals_formed": "OCc1cc(O)cc2c1[CH]CC2 + hydrogen atom ([H])", "bond_dissociation_enthalpy_kj_per_mol": 363}
{"bond": "O-H", "radicals_formed": "[O]c1cc(CO)c2c(c1)CCC2 + hydrogen atom ([H])", "bond_dissociation_enthalpy_kj_per_mol": 356}
{"bond": "C-H", "radicals_formed": "O[CH]c1cc(O)cc2c1CCC2 + hydrogen atom ([H])", "bond_dissociation_enthalpy_kj_per_mol": 346}
{"bond": "C-O", "radicals_formed": "hydroxyl radical ([OH]) + [CH2]c1cc(O)cc2c1CCC2", "bond_dissociation_enthalpy_kj_per_mol": 339}

**CS(=O)CC(=O)Cc1ccc(C#N)cc1**

{"bond": "C-C", "radicals_formed": "CS(=O)CC(=O)Cc1cc[c]cc1 + [C]#N", "bond_dissociation_enthalpy_kj_per_mol": 560}
{"bond": "C-H", "radicals_formed": "CS(=O)CC(=O)Cc1c[c]c(C#N)cc1 + hydrogen atom ([H])", "bond_dissociation_enthalpy_kj_per_mol": 479}
{"bond": "C-H", "radicals_formed": "CS(=O)CC(=O)Cc1[c]cc(C#N)cc1 + hydrogen atom ([H])", "bond_dissociation_enthalpy_kj_per_mol": 475}
{"bond": "C-H", "radicals_formed": "[CH2]S(=O)CC(=O)Cc1ccc(C#N)cc1 + hydrogen atom ([H])", "bond_dissociation_enthalpy_kj_per_mol": 425}
{"bond": "C-C", "radicals_formed": "[CH2]C(=O)CS(C)=O + N#Cc1cc[c]cc1", "bond_dissociation_enthalpy_kj_per_mol": 411}
{"bond": "C-H", "radicals_formed": "CS(=O)[CH]C(=O)Cc1ccc(C#N)cc1 + hydrogen atom ([H])", "bond_dissociation_enthalpy_kj_per_mol": 401}
{"bond": "C-C", "radicals_formed": "[CH2]S(C)=O + N#Cc1ccc(C[C]=O)cc1", "bond_dissociation_enthalpy_kj_per_mol": 358}
{"bond": "C-H", "radicals_formed": "CS(=O)CC(=O)[CH]c1ccc(C#N)cc1 + hydrogen atom ([H])", "bond_dissociation_enthalpy_kj_per_mol": 354}
{"bond": "C-C", "radicals_formed": "CS(=O)C[C]=O + [CH2]c1ccc(C#N)cc1", "bond_dissociation_enthalpy_kj_per_mol": 309}
{"bond": "C-S", "radicals_formed": "methyl radical ([CH3]) + N#Cc1ccc(CC(=O)C[S]=O)cc1", "bond_dissociation_enthalpy_kj_per_mol": 235}
{"bond": "C-S", "radicals_formed": "C[S]=O + [CH2]C(=O)Cc1ccc(C#N)cc1", "bond_dissociation_enthalpy_kj_per_mol": 208}

**CCCNC(=O)C(N)Cc1ccccc1**

{"bond": "C-H", "radicals_formed": "CCCNC(=O)C(N)Cc1[c]cccc1 + hydrogen atom ([H])", "bond_dissociation_enthalpy_kj_per_mol": 475}
{"bond": "C-H", "radicals_formed": "CCCNC(=O)C(N)Cc1cc[c]cc1 + hydrogen atom ([H])", "bond_dissociation_enthalpy_kj_per_mol": 472}
{"bond": "C-H", "radicals_formed": "CCCNC(=O)C(N)Cc1c[c]ccc1 + hydrogen atom ([H])", "bond_dissociation_enthalpy_kj_per_mol": 471}
{"bond": "N-H", "radicals_formed": "CCC[N]C(=O)C(N)Cc1ccccc1 + hydrogen atom ([H])", "bond_dissociation_enthalpy_kj_per_mol": 462}
{"bond": "C-C", "radicals_formed": "[CH2]C(N)C(=O)NCCC + phenyl radical ([c]1ccccc1)", "bond_dissociation_enthalpy_kj_per_mol": 443}
{"bond": "C-H", "radicals_formed": "[CH2]CCNC(=O)C(N)Cc1ccccc1 + hydrogen atom ([H])", "bond_dissociation_enthalpy_kj_per_mol": 425}
{"bond": "N-H", "radicals_formed": "CCCNC(=O)C([NH])Cc1ccccc1 + hydrogen atom ([H])", "bond_dissociation_enthalpy_kj_per_mol": 422}
{"bond": "C-N", "radicals_formed": "[CH2]CC + [NH]C(=O)C(N)Cc1ccccc1", "bond_dissociation_enthalpy_kj_per_mol": 420}
{"bond": "C-H", "radicals_formed": "C[CH]CNC(=O)C(N)Cc1ccccc1 + hydrogen atom ([H])", "bond_dissociation_enthalpy_kj_per_mol": 419}
{"bond": "C-N", "radicals_formed": "CCC[NH] + NC([C]=O)Cc1ccccc1", "bond_dissociation_enthalpy_kj_per_mol": 418}
{"bond": "C-H", "radicals_formed": "CC[CH]NC(=O)C(N)Cc1ccccc1 + hydrogen atom ([H])", "bond_dissociation_enthalpy_kj_per_mol": 392}
{"bond": "C-H", "radicals_formed": "CCCNC(=O)C(N)[CH]c1ccccc1 + hydrogen atom ([H])", "bond_dissociation_enthalpy_kj_per_mol": 381}
{"bond": "C-C", "radicals_formed": "methyl radical ([CH3]) + [CH2]CNC(=O)C(N)Cc1ccccc1", "bond_dissociation_enthalpy_kj_per_mol": 381}
{"bond": "C-N", "radicals_formed": "CCCNC(=O)[CH]Cc1ccccc1 + amino radical ([NH2])", "bond_dissociation_enthalpy_kj_per_mol": 360}
{"bond": "C-C", "radicals_formed": "CCCN[C]=O + N[CH]Cc1ccccc1", "bond_dissociation_enthalpy_kj_per_mol": 354}
{"bond": "C-H", "radicals_formed": "CCCNC(=O)[C](N)Cc1ccccc1 + hydrogen atom ([H])", "bond_dissociation_enthalpy_kj_per_mol": 352}
{"bond": "C-C", "radicals_formed": "ethyl radical ([CH2]C) + [CH2]NC(=O)C(N)Cc1ccccc1", "bond_dissociation_enthalpy_kj_per_mol": 347}
{"bond": "C-C", "radicals_formed": "CCCNC(=O)[CH]N + benzyl radical ([CH2]c1ccccc1)", "bond_dissociation_enthalpy_kj_per_mol": 288}